Relaxed molecules: calculated positions (Å); atoms in the order of the SMILES, hydrogens last

# O=C(O)Cc1ncccc1O

Angles: O1–C2–O3 122°, O1–C2–C4 124°, O3–C2–C4 114°, C2–C4–C5 112°, C4–C5–N6 116°, C4–C5–C10 122°, N6–C5–C10 123°, C5–N6–C7 119°, N6–C7–C8 123°, C7–C8–C9 119°, C8–C9–C10 119°, C5–C10–C9 118°, C5–C10–O11 123°, C9–C10–O11 118°

O1: at (-1.619, 0.208, -2.212)
C2: at (-2.072, 0.249, -1.088)
O3: at (-3.255, -0.285, -0.778)
C4: at (-1.380, 0.897, 0.078)
C5: at (-0.068, 0.225, 0.415)
N6: at (-0.008, -0.370, 1.607)
C7: at (1.148, -0.912, 1.990)
C8: at (2.294, -0.877, 1.207)
C9: at (2.232, -0.274, -0.040)
C10: at (1.027, 0.276, -0.458)
O11: at (0.978, 0.876, -1.672)
H12: at (-3.607, -0.676, -1.589)
H13: at (-1.194, 1.934, -0.209)
H14: at (-2.013, 0.868, 0.957)
H15: at (1.155, -1.382, 2.964)
H16: at (3.214, -1.318, 1.563)
H17: at (3.087, -0.225, -0.698)
H18: at (0.080, 0.786, -2.036)

# C#CCC[C@@H](N=O)[Si](C)(C)C

Angles: C1–C2–C3 178°, C2–C3–C4 112°, C3–C4–C5 113°, C4–C5–N6 116°, C4–C5–Si8 114°, N6–C5–Si8 105°, C5–N6–O7 115°, C5–Si8–C9 108°, C5–Si8–C10 109°, C5–Si8–C11 107°, C9–Si8–C10 111°, C9–Si8–C11 111°, C10–Si8–C11 111°

C1: at (-3.890, -0.406, -1.136)
C2: at (-2.979, -1.181, -0.980)
C3: at (-1.842, -2.079, -0.786)
C4: at (-0.512, -1.317, -0.722)
C5: at (-0.439, -0.351, 0.448)
N6: at (-0.361, -0.965, 1.773)
O7: at (-0.018, -2.131, 1.778)
Si8: at (1.058, 0.848, 0.364)
C9: at (2.615, -0.173, 0.303)
C10: at (1.032, 1.951, 1.863)
C11: at (0.857, 1.856, -1.193)
H12: at (-4.706, 0.258, -1.276)
H13: at (-1.811, -2.796, -1.608)
H14: at (-1.984, -2.653, 0.129)
H15: at (-0.379, -0.764, -1.653)
H16: at (0.300, -2.039, -0.645)
H17: at (-1.311, 0.311, 0.494)
H18: at (2.704, -0.808, 1.185)
H19: at (3.493, 0.475, 0.266)
H20: at (2.638, -0.814, -0.578)
H21: at (1.848, 2.674, 1.822)
H22: at (0.096, 2.509, 1.923)
H23: at (1.133, 1.370, 2.778)
H24: at (1.644, 2.609, -1.253)
H25: at (0.918, 1.241, -2.091)
H26: at (-0.102, 2.374, -1.203)

# C=C(C)[C@@H]1O[C@@H]1C(=O)OC

Angles: C1–C2–C3 124°, C1–C2–C4 121°, C3–C2–C4 114°, C2–C4–O5 119°, C2–C4–C6 122°, O5–C4–C6 59°, C4–O5–C6 63°, C4–C6–O5 59°, C4–C6–C7 120°, O5–C6–C7 119°, C6–C7–O8 122°, C6–C7–O9 113°, O8–C7–O9 125°, C7–O9–C10 114°

C1: at (-0.392, -0.612, -1.775)
C2: at (-1.124, -0.739, -0.669)
C3: at (-1.497, -2.054, -0.053)
C4: at (-1.636, 0.449, 0.059)
O5: at (-1.221, 1.743, -0.364)
C6: at (-0.765, 1.290, 0.899)
C7: at (0.678, 0.930, 1.068)
O8: at (1.077, 0.357, 2.051)
O9: at (1.440, 1.310, 0.047)
C10: at (2.816, 0.927, 0.171)
H11: at (-0.022, -1.486, -2.294)
H12: at (-0.150, 0.364, -2.168)
H13: at (-1.117, -2.121, 0.968)
H14: at (-2.581, -2.168, -0.003)
H15: at (-1.089, -2.881, -0.629)
H16: at (-2.679, 0.396, 0.360)
H17: at (-1.190, 1.783, 1.766)
H18: at (2.898, -0.155, 0.230)
H19: at (3.301, 1.302, -0.723)
H20: at (3.253, 1.369, 1.063)